Reaction thermochemistry (computed, gas phase, 298.15 K, ±0.03 eV)

reaction	type	ΔH (eV)	Gibbs energy of reaction (eV)
CC(C)(S)C(Cl)C#N + Cl = CC(C)(S)CC#N + ClCl	reverse of the chlorination of a saturated carbon	1.043	1.013
C#N + CCC(C)(C)S = CC(C)(S)CC#N + C	reverse of the exchange of groups with methane	-0.463	-0.444
CC(S)(CCl)CC#N + Cl = CC(C)(S)CC#N + ClCl	reverse of the chlorination of a saturated carbon	1.157	1.141
CC + CC(S)CC#N = CC(C)(S)CC#N + C	reverse of the exchange of groups with methane	-0.251	-0.194
CC(C)(S)CC(N)=O = CC(C)(S)CC#N + O	reverse of the addition of water to the C≡N bond	0.717	0.218
CN(CCl)CCC(C)(C)C + Cl = CN(C)CCC(C)(C)C + ClCl	reverse of the chlorination of a saturated carbon	1.526	1.496
CC(C)C + CCCN(C)C = CN(C)CCC(C)(C)C + C	reverse of the exchange of groups with methane	-0.164	-0.075
CN(C)CC(Cl)C(C)(C)C + Cl = CN(C)CCC(C)(C)C + ClCl	reverse of the chlorination of a saturated carbon	1.292	1.235
CCC(C)(C)C + CN(C)C = CN(C)CCC(C)(C)C + C	reverse of the exchange of groups with methane	-0.131	-0.064
COC(C)(O)CC(C)CC=O = CC(=O)CC(C)CC=O + CO	reverse of the addition of methanol to the carbonyl group	0.294	-0.313
COC(O)CC(C)CC(C)=O = CC(=O)CC(C)CC=O + CO	reverse of the addition of methanol to the carbonyl group	0.465	-0.069
CC(=O)CC(C)CCO = CC(=O)CC(C)CC=O + [H][H]	reverse of the hydrogenation of the C=O bond	0.805	0.395
CC(O)CC(C)CC=O = CC(=O)CC(C)CC=O + [H][H]	reverse of the hydrogenation of the C=O bond	0.586	0.168
CC(C)=O + CC(C)CC=O = CC(=O)CC(C)CC=O + C	reverse of the exchange of groups with methane	-0.118	-0.008
CC(=O)CC(C)CC(O)C#N = CC(=O)CC(C)CC=O + C#N	reverse of the addition of hydrogen cyanide to the carbonyl group	0.610	0.106
CC=O + CCC(C)CC=O = CC(=O)CC(C)CC=O + C	reverse of the exchange of groups with methane	-0.450	-0.354
CC(=O)CC(C)CC(O)O = CC(=O)CC(C)CC=O + O	reverse of the hydration of the carbonyl group	0.342	-0.172